Computed bonds broken and formed (gas phase, 298.15 K, bond dissociation enthalpies in kJ/mol, machine-learned potential, ±3 kJ/mol)

C#CCC(=O)c1cccc(C=O)c1 + ClCl -> C#CCC(=O)c1ccc(Cl)c(C=O)c1 + Cl: ΔH -114.3 kJ/mol
  broken: C-H in C#CCC(=O)c1cccc(C=O)c1 475.1, Cl-Cl in ClCl 242.0
  formed: C-Cl in C#CCC(=O)c1ccc(Cl)c(C=O)c1 400.3, H-Cl in Cl 431.1